Calculated positions (Å), a relaxed molecule. Atoms in the order of the SMILES, hydrogens last

# NC[C@@H]1C(=O)OC[C@@H]1Cc1ccccc1

Double bond: C4=O5
Aromatic bonds: C10:C11, C10:C15, C11:C12, C12:C13, C13:C14, C14:C15

Angles: N1–C2–C3 109°, C2–C3–C4 112°, C2–C3–C8 118°, C4–C3–C8 103°, C3–C4–O5 128°, C3–C4–O6 109°, O5–C4–O6 123°, C4–O6–C7 110°, O6–C7–C8 106°, C3–C8–C7 100°, C3–C8–C9 113°, C7–C8–C9 112°, C8–C9–C10 112°, C9–C10–C11 122°, C9–C10–C15 120°, C11–C10–C15 118°, C10–C11–C12 121°, C11–C12–C13 120°, C12–C13–C14 120°, C13–C14–C15 120°, C10–C15–C14 121°

atom x y z
N1 0.39 -0.96 3.25
C2 1.64 -0.73 2.51
C3 1.54 -1.38 1.14
C4 2.79 -1.16 0.31
O5 3.92 -1.02 0.69
O6 2.45 -1.12 -1.00
C7 1.04 -1.32 -1.14
C8 0.43 -0.91 0.20
C9 0.17 0.60 0.28
C10 -0.90 1.03 -0.68
C11 -0.60 1.74 -1.84
C12 -1.60 2.12 -2.73
C13 -2.92 1.79 -2.47
C14 -3.24 1.08 -1.32
C15 -2.24 0.71 -0.43
H16 0.43 -0.48 4.14
H17 0.29 -1.94 3.46
H18 1.78 0.34 2.40
H19 2.53 -1.12 3.01
H20 1.46 -2.46 1.27
H21 0.86 -2.37 -1.36
H22 0.70 -0.71 -1.98
H23 -0.50 -1.44 0.38
H24 1.09 1.14 0.07
H25 -0.13 0.84 1.30
H26 0.43 2.01 -2.04
H27 -1.34 2.67 -3.62
H28 -3.70 2.07 -3.16
H29 -4.27 0.82 -1.10
H30 -2.49 0.17 0.48